Enthalpies of homolysis (calculated, gas phase, 298.15 K, some bonds left out, from a machine-learned potential, ±0.5 kcal/mol)

CSCC(=O)NCC#N

{"bond": "C-S", "radicals_formed": "methyl radical ([CH3]) + N#CCNC(=O)C[S]", "enthalpy_of_homolysis_kcal_per_mol": 75.5}
{"bond": "C-S", "radicals_formed": "C[S] + [CH2]C(=O)NCC#N", "enthalpy_of_homolysis_kcal_per_mol": 71.6}
{"bond": "C-C", "radicals_formed": "[CH2]SC + N#CCN[C]=O", "enthalpy_of_homolysis_kcal_per_mol": 83.5}
{"bond": "C-N", "radicals_formed": "CSC[C]=O + N#CC[NH]", "enthalpy_of_homolysis_kcal_per_mol": 98.8}
{"bond": "C-N", "radicals_formed": "CSCC([NH])=O + [CH2]C#N", "enthalpy_of_homolysis_kcal_per_mol": 87.2}
{"bond": "C-C", "radicals_formed": "[CH2]NC(=O)CSC + [C]#N", "enthalpy_of_homolysis_kcal_per_mol": 110.4}
{"bond": "C-H", "radicals_formed": "[CH2]SCC(=O)NCC#N + hydrogen atom ([H])", "enthalpy_of_homolysis_kcal_per_mol": 95.7}
{"bond": "C-H", "radicals_formed": "CS[CH]C(=O)NCC#N + hydrogen atom ([H])", "enthalpy_of_homolysis_kcal_per_mol": 89.6}
{"bond": "N-H", "radicals_formed": "CSCC(=O)[N]CC#N + hydrogen atom ([H])", "enthalpy_of_homolysis_kcal_per_mol": 109.4}
{"bond": "C-H", "radicals_formed": "CSCC(=O)N[CH]C#N + hydrogen atom ([H])", "enthalpy_of_homolysis_kcal_per_mol": 85.1}

CNc1nnn[nH]1

{"bond": "C-N", "radicals_formed": "methyl radical ([CH3]) + [NH]c1nnn[nH]1", "enthalpy_of_homolysis_kcal_per_mol": 75.2}
{"bond": "C-N", "radicals_formed": "C[NH] + [c]1nnn[nH]1", "enthalpy_of_homolysis_kcal_per_mol": 111.6}
{"bond": "C-H", "radicals_formed": "[CH2]Nc1nnn[nH]1 + hydrogen atom ([H])", "enthalpy_of_homolysis_kcal_per_mol": 93.5}
{"bond": "N-H", "radicals_formed": "CNC1=NN=N[N]1 + hydrogen atom ([H])", "enthalpy_of_homolysis_kcal_per_mol": 90.5}

O=CN1CCCC1=O

{"bond": "C-N", "radicals_formed": "formyl radical ([CH]=O) + O=C1CCC[N]1", "enthalpy_of_homolysis_kcal_per_mol": 101.1}
{"bond": "C-H", "radicals_formed": "O=[C]N1CCCC1=O + hydrogen atom ([H])", "enthalpy_of_homolysis_kcal_per_mol": 97.2}
{"bond": "C-H", "radicals_formed": "O=CN1[CH]CCC1=O + hydrogen atom ([H])", "enthalpy_of_homolysis_kcal_per_mol": 94.8}
{"bond": "C-H", "radicals_formed": "O=CN1C[CH]CC1=O + hydrogen atom ([H])", "enthalpy_of_homolysis_kcal_per_mol": 98.2}
{"bond": "C-H", "radicals_formed": "O=CN1CC[CH]C1=O + hydrogen atom ([H])", "enthalpy_of_homolysis_kcal_per_mol": 94.1}

C1CCOCOCC1

{"bond": "C-H", "radicals_formed": "[CH]1CCOCOCC1 + hydrogen atom ([H])", "enthalpy_of_homolysis_kcal_per_mol": 97.6}
{"bond": "C-H", "radicals_formed": "[CH]1CCCOCOC1 + hydrogen atom ([H])", "enthalpy_of_homolysis_kcal_per_mol": 96.7}
{"bond": "C-H", "radicals_formed": "[CH]1CCCCOCO1 + hydrogen atom ([H])", "enthalpy_of_homolysis_kcal_per_mol": 97.2}
{"bond": "C-H", "radicals_formed": "[CH]1OCCCCCO1 + hydrogen atom ([H])", "enthalpy_of_homolysis_kcal_per_mol": 97.0}

O=C(CF)CS

{"bond": "C-C", "radicals_formed": "O=[C]CS + [CH2]F", "enthalpy_of_homolysis_kcal_per_mol": 83.2}
{"bond": "C-F", "radicals_formed": "[CH2]C(=O)CS + fluorine atom ([F])", "enthalpy_of_homolysis_kcal_per_mol": 103.8}
{"bond": "C-C", "radicals_formed": "O=[C]CF + [CH2]S", "enthalpy_of_homolysis_kcal_per_mol": 78.1}
{"bond": "C-S", "radicals_formed": "[CH2]C(=O)CF + sulfanyl radical ([SH])", "enthalpy_of_homolysis_kcal_per_mol": 67.0}
{"bond": "C-H", "radicals_formed": "O=C([CH]F)CS + hydrogen atom ([H])", "enthalpy_of_homolysis_kcal_per_mol": 91.0}
{"bond": "C-H", "radicals_formed": "O=C([CH]S)CF + hydrogen atom ([H])", "enthalpy_of_homolysis_kcal_per_mol": 80.3}
{"bond": "S-H", "radicals_formed": "O=C(CF)C[S] + hydrogen atom ([H])", "enthalpy_of_homolysis_kcal_per_mol": 87.7}

O=[N+]([O-])CC=NCS

{"bond": "C-C", "radicals_formed": "[CH2][N+](=O)[O-] + [CH]=NCS", "enthalpy_of_homolysis_kcal_per_mol": 88.6}
{"bond": "C-N", "radicals_formed": "[N]=CC[N+](=O)[O-] + [CH2]S", "enthalpy_of_homolysis_kcal_per_mol": 70.3}
{"bond": "C-S", "radicals_formed": "[CH2]N=CC[N+](=O)[O-] + sulfanyl radical ([SH])", "enthalpy_of_homolysis_kcal_per_mol": 61.7}
{"bond": "C-H", "radicals_formed": "O=[N+]([O-])[CH]C=NCS + hydrogen atom ([H])", "enthalpy_of_homolysis_kcal_per_mol": 88.1}
{"bond": "C-H", "radicals_formed": "O=[N+]([O-])C[C]=NCS + hydrogen atom ([H])", "enthalpy_of_homolysis_kcal_per_mol": 99.5}
{"bond": "C-H", "radicals_formed": "O=[N+]([O-])CC=N[CH]S + hydrogen atom ([H])", "enthalpy_of_homolysis_kcal_per_mol": 81.0}
{"bond": "S-H", "radicals_formed": "O=[N+]([O-])CC=NC[S] + hydrogen atom ([H])", "enthalpy_of_homolysis_kcal_per_mol": 87.6}
{"bond": "C-N", "radicals_formed": "O=[N+][O-] + [CH2]C=NCS", "enthalpy_of_homolysis_kcal_per_mol": 46.9}

Oc1ccc(S)nn1

{"bond": "C-O", "radicals_formed": "hydroxyl radical ([OH]) + Sc1cc[c]nn1", "enthalpy_of_homolysis_kcal_per_mol": 115.4}
{"bond": "C-S", "radicals_formed": "Oc1cc[c]nn1 + sulfanyl radical ([SH])", "enthalpy_of_homolysis_kcal_per_mol": 86.1}
{"bond": "O-H", "radicals_formed": "[O]c1ccc(S)nn1 + hydrogen atom ([H])", "enthalpy_of_homolysis_kcal_per_mol": 95.3}
{"bond": "C-H", "radicals_formed": "Oc1[c]cc(S)nn1 + hydrogen atom ([H])", "enthalpy_of_homolysis_kcal_per_mol": 113.3}
{"bond": "C-H", "radicals_formed": "Oc1c[c]c(S)nn1 + hydrogen atom ([H])", "enthalpy_of_homolysis_kcal_per_mol": 112.2}
{"bond": "S-H", "radicals_formed": "Oc1ccc([S])nn1 + hydrogen atom ([H])", "enthalpy_of_homolysis_kcal_per_mol": 85.1}

Nc1csc(NO)c1

{"bond": "C-N", "radicals_formed": "amino radical ([NH2]) + ONc1c[c]cs1", "enthalpy_of_homolysis_kcal_per_mol": 104.0}
{"bond": "C-N", "radicals_formed": "Nc1c[c]sc1 + [NH]O", "enthalpy_of_homolysis_kcal_per_mol": 85.4}
{"bond": "N-O", "radicals_formed": "[NH]c1cc(N)cs1 + hydroxyl radical ([OH])", "enthalpy_of_homolysis_kcal_per_mol": 38.8}
{"bond": "N-H", "radicals_formed": "[NH]c1csc(NO)c1 + hydrogen atom ([H])", "enthalpy_of_homolysis_kcal_per_mol": 86.4}
{"bond": "C-H", "radicals_formed": "Nc1[c]sc(NO)c1 + hydrogen atom ([H])", "enthalpy_of_homolysis_kcal_per_mol": 112.1}
{"bond": "N-H", "radicals_formed": "Nc1csc([N]O)c1 + hydrogen atom ([H])", "enthalpy_of_homolysis_kcal_per_mol": 67.1}
{"bond": "O-H", "radicals_formed": "Nc1csc(N[O])c1 + hydrogen atom ([H])", "enthalpy_of_homolysis_kcal_per_mol": 70.9}
{"bond": "C-H", "radicals_formed": "Nc1[c]c(NO)sc1 + hydrogen atom ([H])", "enthalpy_of_homolysis_kcal_per_mol": 116.1}